Calculated enthalpies of isomers (gas phase, 298.15 K, ±0.01 eV)

C5H9NO5S

isomer: ΔH relative to the lowest isomer listed (eV)
- CC(=O)O[C@@H](C[S@@](C)=O)[N+](=O)[O-]: 0.000
- CC(=O)O[C@@H](C[S@](C)=O)[N+](=O)[O-]: 0.024

C10H9F3O

- FC(F)(F)[C@@H](c1ccccc1)[C@H]1CO1: 0.000
- FC(F)(F)[C@@H](c1ccccc1)[C@@H]1CO1: 0.015